## Bonds broken and formed (computed, gas phase, 298.15 K, bond dissociation enthalpies in kcal/mol, from a machine-learned potential, ±0.5 kcal/mol)

COC(=O)CC(=O)N=CC=O + [H][H] (hydrogen) → COC=O (methyl formate) + CC(=O)N=CC=O; broken C-C in COC(=O)CC(=O)N=CC=O 87.3, H-H in [H][H] (hydrogen) 104.1; formed C-H in COC=O (methyl formate) 99.4, C-H in CC(=O)N=CC=O 97.0; ΔH 191.4 - 196.4 = -5.0 kcal/mol

COCCC(=O)N=CB(O)O + ClCl (chlorine) → Cl (hydrogen chloride) + COCC(Cl)C(=O)N=CB(O)O; broken H-C in COCCC(=O)N=CB(O)O 94.9, Cl-Cl in ClCl (chlorine) 57.8; formed H-Cl in Cl (hydrogen chloride) 103.0, C-Cl in COCC(Cl)C(=O)N=CB(O)O 74.3; ΔH 152.7 - 177.3 = -24.6 kcal/mol